## Calculated proton affinities (gas phase, 298.15 K, ±0.03 eV)

### CC(=O)CNC(=O)c1cccc(S)c1

ion formed                     atom  proton affinity (eV)
CC(=O)CNC(=[OH+])c1cccc(S)c1   O     9.439
CC(=O)CNC(=O)c1cccc([SH2+])c1  S     8.247

### CC(=O)CNC(=O)c1cccc([N+](=O)[O-])c1

ion formed                               atom  proton affinity (eV)
CC(=O)CNC(=[OH+])c1cccc([N+](=O)[O-])c1  O     9.120

### CC(=O)NCNC(=O)c1cccc(Br)c1

ion formed                      atom  proton affinity (eV)
CC(=O)NCNC(=[OH+])c1cccc(Br)c1  O     9.725
CC(=[OH+])NCNC(=O)c1cccc(Br)c1  O     9.710